Electron affinities of radicals (calculated, gas phase, 298.15 K, ±0.5 kcal/mol):

| radical | anion | electron affinity (kcal/mol) |
| --- | --- | --- |
| [C]#CCOC(=O)c1ccccc1 | [C-]#CCOC(=O)c1ccccc1 | 77.8 |